Conformers, calculated (isolated molecules, atoms numbered as in the SMILES, hydrogens last, from a machine-learned potential, ±0.1 kcal/mol):

CO[C@@H]1CCC=C[C@@H]1c1ccc([N+](=O)[O-])cc1

conformer: shape | ΔE (kcal/mol)
1: C1-O2-C3-C4 -76°; C7-C8-C9-C10 -30°; C11-C12-N13-O14 -2° | 0.00
2: C1-O2-C3-C4 -73°; C7-C8-C9-C10 -39°; C11-C12-N13-O14 -1° | 0.10
3: C1-O2-C3-C4 -131°; C7-C8-C9-C10 -41°; C11-C12-N13-O14 -1° | 0.26
4: C1-O2-C3-C4 -157°; C7-C8-C9-C10 -33°; C11-C12-N13-O14 -1° | 0.46

CO[C@@H]1CCC=C[C@@H]1c1ccco1

1: C1-O2-C3-C4 -167°; C7-C8-C9-C10 -31° | 0.00
2: C1-O2-C3-C4 -143°; C7-C8-C9-C10 -23° | 0.70
3: C1-O2-C3-C4 -169°; C7-C8-C9-C10 120° | 1.02
4: C1-O2-C3-C4 -80°; C7-C8-C9-C10 -57° | 2.19

CO[C@@H]1CCC=C[C@H]1c1ccco1

1: C1-O2-C3-C4 -158°; C7-C8-C9-C10 21° | 0.00
2: C1-O2-C3-C4 -69°; C7-C8-C9-C10 18° | 0.06
3: C1-O2-C3-C4 -67°; C7-C8-C9-C10 -120° | 1.28
4: C1-O2-C3-C4 -158°; C7-C8-C9-C10 -122° | 1.39
5: C1-O2-C3-C4 62°; C7-C8-C9-C10 32° | 2.69

COC[C@@H]1C=CCC[C@@H]1B(O)O

1: C1-O2-C3-C4 172°; O2-C3-C4-C5 176°; C8-C9-B10-O11 169°; C9-B10-O11-H26 3°; C9-B10-O12-H27 176°; hydrogen bond O11-H···O2 1.88 Å | 0.00
2: C1-O2-C3-C4 -165°; O2-C3-C4-C5 -169°; C8-C9-B10-O11 152°; C9-B10-O11-H26 9°; C9-B10-O12-H27 177° | 1.60
3: C1-O2-C3-C4 168°; O2-C3-C4-C5 60°; C8-C9-B10-O11 -36°; C9-B10-O11-H26 180°; C9-B10-O12-H27 -178° | 6.48
4: C1-O2-C3-C4 179°; O2-C3-C4-C5 74°; C8-C9-B10-O11 12°; C9-B10-O11-H26 177°; C9-B10-O12-H27 -177° | 7.12
5: C1-O2-C3-C4 -73°; O2-C3-C4-C5 -55°; C8-C9-B10-O11 9°; C9-B10-O11-H26 177°; C9-B10-O12-H27 -177° | 7.57

COC[C@@H]1C=CCC[C@@H]1C(C)C

1: C1-O2-C3-C4 177°; O2-C3-C4-C5 -61°; C8-C9-C10-C11 61° | 0.00
2: C1-O2-C3-C4 -179°; O2-C3-C4-C5 -153°; C8-C9-C10-C11 52° | 0.20
3: C1-O2-C3-C4 -177°; O2-C3-C4-C5 63°; C8-C9-C10-C11 -41° | 1.08
4: C1-O2-C3-C4 81°; O2-C3-C4-C5 -156°; C8-C9-C10-C11 172° | 1.25
5: C1-O2-C3-C4 179°; O2-C3-C4-C5 -57°; C8-C9-C10-C11 -39° | 1.29

COC[C@@H]1C=CCC[C@H]1C(C)C

1: C1-O2-C3-C4 -179°; O2-C3-C4-C5 -171°; C8-C9-C10-C11 -172° | 0.00
2: C1-O2-C3-C4 179°; O2-C3-C4-C5 -64°; C8-C9-C10-C11 -67° | 0.46
3: C1-O2-C3-C4 -179°; O2-C3-C4-C5 70°; C8-C9-C10-C11 -65° | 0.47
4: C1-O2-C3-C4 72°; O2-C3-C4-C5 -177°; C8-C9-C10-C11 -172° | 0.69
5: C1-O2-C3-C4 -179°; O2-C3-C4-C5 -154°; C8-C9-C10-C11 -66° | 0.83